Geometry (computed, isolated molecules, Å, at the energy minimum)

C=CCC(OC)(OC)C1CC1, C9H16O2

Rotational constants (GHz): 1.379, 0.958, 0.767

27
C=CCC(OC)(OC)C1CC1 C9H16O2
C 1.021 2.052 0.020
C -0.490 0.015 -0.009
H -0.163 -0.415 -3.237
H -1.040 2.002 -0.542
H 0.683 -2.817 1.697
C -0.370 1.530 0.179
C 0.759 -2.131 0.866
H 2.655 3.151 0.773
C 1.653 2.781 0.938
C -0.515 0.171 -2.392
C 0.244 -0.734 1.076
H -1.840 -2.053 -0.929
H -1.605 0.144 -2.358
O 0.049 -0.423 -1.237
H -3.361 -1.564 -0.150
H -0.754 1.771 1.169
H -0.138 -0.502 2.061
H -2.000 -2.137 0.837
C -2.279 -1.573 -0.053
H -0.187 1.204 -2.517
H 2.307 -0.882 1.873
H 2.204 -0.669 0.062
C 1.720 -0.985 0.973
H 1.528 1.816 -0.910
O -1.883 -0.216 0.043
H 0.622 -2.564 -0.112
H 1.181 3.026 1.880

C=CCC(OC)(OC)OC(F)(F)F, C7H11F3O3

Rotational constants (GHz): 1.089, 0.593, 0.533

24
C=CCC(OC)(OC)OC(F)(F)F C7H11F3O3
O -0.400 0.149 1.623
H 1.463 1.651 1.229
C 1.954 -0.848 -2.433
O -1.621 -0.161 -0.334
H 0.117 -1.936 -0.125
H -2.426 1.737 -0.596
C -0.375 0.105 0.151
H 2.035 1.279 -0.423
F -1.444 -1.808 1.918
F 0.640 -1.661 2.409
O -0.027 1.389 -0.195
H 1.332 2.864 -0.061
H 2.055 -0.776 -3.506
H -3.555 0.378 -0.373
C 0.566 -0.973 -0.368
H 1.521 -0.911 0.150
H -0.142 -0.775 -2.446
C 1.285 1.805 0.166
C -2.619 0.819 -0.049
C 0.758 -0.851 -1.848
H 2.864 -0.925 -1.852
C -0.506 -0.966 2.353
H -2.660 1.027 1.018
F -0.812 -0.613 3.595